## Calculated bonds broken and formed (isolated molecules, 298.15 K, bond dissociation enthalpies in kcal/mol, from a machine-learned potential, ±0.6 kcal/mol)

N#Cc1cccc(CN)n1 + CCl → CN + N#Cc1cccc(CCl)n1; broken N-C in N#Cc1cccc(CN)n1 75.4, C-Cl in CCl 83.6; formed N-C in CN 84.2, C-Cl in N#Cc1cccc(CCl)n1 71.8; ΔH 159.0 - 156.0 = 3.0 kcal/mol

CC(=O)OC1CCC(C2CC2)C1 + N → CN + O=COC1CCC(C2CC2)C1; broken C-C in CC(=O)OC1CCC(C2CC2)C1 93.3, N-H in N 107.2; formed C-N in CN 84.2, C-H in O=COC1CCC(C2CC2)C1 97.8; ΔH 200.5 - 182.0 = 18.5 kcal/mol

C=Cc1cccc([N+](=O)[O-])n1 + BrBr → C=Cc1ccc(Br)c([N+](=O)[O-])n1 + Br; broken C-H in C=Cc1cccc([N+](=O)[O-])n1 115.7, Br-Br in BrBr 46.0; formed C-Br in C=Cc1ccc(Br)c([N+](=O)[O-])n1 78.9, H-Br in Br 87.2; ΔH 161.7 - 166.1 = -4.4 kcal/mol

C=C(C)C1CCC=CC1c1cccs1 + F → C=C(C)F + C1=CC(c2cccs2)CCC1; broken C-C in C=C(C)C1CCC=CC1c1cccs1 97.8, F-H in F 136.3; formed C-F in C=C(C)F 124.8, C-H in C1=CC(c2cccs2)CCC1 99.4; ΔH 234.1 - 224.2 = 9.9 kcal/mol

CC(C#N)CCO + OO → O + CC(C#N)CC(O)O; broken H-C in CC(C#N)CCO 95.7, O-O in OO 50.1; formed H-O in O 118.6, C-O in CC(C#N)CC(O)O 100.0; ΔH 145.8 - 218.6 = -72.8 kcal/mol